**Calculated bond lengths and angles of C=C[C@@H]1[C@H](N)C[C@H](P(C)C)c2snnc2C[C@@H]1S(N)(=O)=O (gas phase, atoms numbered as in the SMILES, hydrogens last)**

| bond | length (Å) |
| --- | --- |
| C1=C2 | 1.334 |
| C2-C3 | 1.501 |
| C3-C4 | 1.555 |
| C4-N5 | 1.458 |
| C4-C6 | 1.540 |
| C6-C7 | 1.532 |
| C7-P8 | 1.877 |
| P8-C9 | 1.833 |
| P8-C10 | 1.836 |
| C7-C11 | 1.495 |
| C11:S12 | 1.700 |
| S12:N13 | 1.679 |
| N13:N14 | 1.284 |
| N14:C15 | 1.372 |
| C15-C16 | 1.504 |
| C16-C17 | 1.540 |
| C17-S18 | 1.792 |
| S18-N19 | 1.648 |
| S18=O20 | 1.428 |
| S18=O21 | 1.429 |
| C17-C3 | 1.541 |
| C15:C11 | 1.381 |

| angle | value (degrees) |
| --- | --- |
| C1-C2-C3 | 123.3 |
| C2-C3-C4 | 111.1 |
| C2-C3-C17 | 114.7 |
| C4-C3-C17 | 111.4 |
| C3-C4-N5 | 113.0 |
| C3-C4-C6 | 113.3 |
| N5-C4-C6 | 108.3 |
| C4-C6-C7 | 114.6 |
| C6-C7-P8 | 107.2 |
| C6-C7-C11 | 113.0 |
| P8-C7-C11 | 115.3 |
| C7-P8-C9 | 102.4 |
| C7-P8-C10 | 101.3 |
| C9-P8-C10 | 99.0 |